Reaction enthalpies from bond strengths, computed (isolated molecules, 298.15 K, bond dissociation enthalpies in kJ/mol, from a machine-learned potential, ±2 kJ/mol)

COc1cnn[nH]1 + N → CON + c1c[nH]nn1; broken O-C in COc1cnn[nH]1 449.7, N-H in N 448.6; formed O-N in CON 231.3, C-H in c1c[nH]nn1 508.0; ΔH 898.3 - 739.3 = 159.0 kJ/mol

COc1cc([N+](=O)[O-])c(C(C)(C)C)o1 + C → CC + COc1cc([N+](=O)[O-])c(C(C)C)o1; broken C-C in COc1cc([N+](=O)[O-])c(C(C)(C)C)o1 295.9, C-H in C 438.0; formed C-C in CC 376.5, C-H in COc1cc([N+](=O)[O-])c(C(C)C)o1 347.5; ΔH 733.9 - 724.0 = 9.9 kJ/mol